**Conformers (calculated, gas phase, atoms numbered as in the SMILES, hydrogens last, machine-learned potential, ±0.1 kcal/mol)**

**C=C[C@H]1CC[C@@H]1OC(F)(F)F**

conformer: shape | relative energy (kcal/mol)
1: C1-C2-C3-C4 130°; C5-C6-O7-C8 89°; C6-O7-C8-F9 64° | 0.00
2: C1-C2-C3-C4 8°; C5-C6-O7-C8 160°; C6-O7-C8-F9 177° | 0.08
3: C1-C2-C3-C4 125°; C5-C6-O7-C8 165°; C6-O7-C8-F9 58° | 0.24
4: C1-C2-C3-C4 127°; C5-C6-O7-C8 175°; C6-O7-C8-F9 64° | 0.29
5: C1-C2-C3-C4 66°; C5-C6-O7-C8 80°; C6-O7-C8-F9 -179° | 2.13

**C=C[C@H]1CC[C@H]1Oc1ccccc1**

1: C1-C2-C3-C4 10°; C5-C6-O7-C8 -180°; C6-O7-C8-C9 -4° | 0.00
2: C1-C2-C3-C4 129°; C5-C6-O7-C8 -78°; C6-O7-C8-C9 3° | 0.48
3: C1-C2-C3-C4 125°; C5-C6-O7-C8 -80°; C6-O7-C8-C9 -178° | 0.57
4: C1-C2-C3-C4 121°; C5-C6-O7-C8 -175°; C6-O7-C8-C9 173° | 0.65

**C=C[C@H]1CC[C@H]1[S@](C)=O**

1: C1-C2-C3-C4 129°; C5-C6-S7-C8 176° | 0.00
2: C1-C2-C3-C4 125°; C5-C6-S7-C8 164° | 0.22
3: C1-C2-C3-C4 10°; C5-C6-S7-C8 -71° | 0.73
4: C1-C2-C3-C4 137°; C5-C6-S7-C8 -66° | 0.96